## Conformers of OCN1[C@@H](C(F)F)C[C@@]2(O)CCC[C@H]12, calculated (gas phase, atoms numbered as in the SMILES, hydrogens last, ±0.4 kJ/mol)

conformer: shape | energy above the lowest (kJ/mol)
1: H15-O1-C2-N3 93°; O1-C2-N3-C4 -74°; N3-C4-C5-F6 -68°; C8-C9-O10-H22 -70°; hydrogen bond O10-H···N3 2.21 Å | 0.0
2: H15-O1-C2-N3 41°; O1-C2-N3-C4 50°; N3-C4-C5-F6 -178°; C8-C9-O10-H22 64°; hydrogen bond O1-H···O10 1.88 Å | 0.0
3: H15-O1-C2-N3 -164°; O1-C2-N3-C4 -71°; N3-C4-C5-F6 69°; C8-C9-O10-H22 -69°; hydrogen bond O10-H···N3 2.21 Å | 9.3
4: H15-O1-C2-N3 53°; O1-C2-N3-C4 -161°; N3-C4-C5-F6 -66°; C8-C9-O10-H22 75° | 12.5
5: H15-O1-C2-N3 56°; O1-C2-N3-C4 71°; N3-C4-C5-F6 -71°; C8-C9-O10-H22 -71°; hydrogen bond O10-H···N3 2.20 Å | 14.3